# Electron affinities of radicals (computed, gas phase, 298.15 K, ±1.9 kJ/mol)

| radical | anion | electron affinity (kJ/mol) |
| --- | --- | --- |
| C[C](C#N)CC1CC1 | C[C-](C#N)CC1CC1 | 119 |
| C[C](C#N)CN(C)C | C[C-](C#N)CN(C)C | 135 |
| C[C](C#N)CC(N)=O | C[C-](C#N)CC(N)=O | 166 |
| C[C](C)C(=O)N=[N+]=[N-] | C[C-](C)C(=O)N=[N+]=[N-] | 186 |
| CC(C#N)[CH]C(N)=O | CC(C#N)[CH-]C(N)=O | 204 |
| CC(C#N)C[S] | CC(C#N)C[S-] | 250 |
| CC(C#N)CC([NH])=O | CC(C#N)CC([NH-])=O | 326 |